# Heats of reaction, computed (isolated molecules, 298.15 K, ±0.7 kcal/mol)

| reaction | type | reaction enthalpy (kcal/mol) | ΔG (kcal/mol) |
| --- | --- | --- | --- |
| CC(=O)OCCC(C)C(=O)O + methanol (CO) → COC(=O)C(C)CCOC(C)=O + water (O) | esterification with methanol | -5.1 | -3.6 |
| CC(=O)OCCC(C)C(N)=O + water (O) → CC(=O)OCCC(C)C(=O)O + ammonia (N) | hydrolysis of the C(=O)-N bond | 3.4 | 2.6 |
| CC(=O)OCCC(C)C=O + methane (C) → ethane (CC) + CC(C=O)CCOC=O | exchange of groups with methane | 9.8 | 9.6 |